**Conformers, computed (isolated molecules, atoms numbered as in the SMILES, hydrogens last, from a machine-learned potential, ±0.004 eV)**

CC(=O)COc1cccc(Cl)c1

conformer: shape, energy above the lowest (eV)
- 1: C1-C2-C4-O5 -27°; C2-C4-O5-C6 -72°; C4-O5-C6-C7 1°, 0.000
- 2: C1-C2-C4-O5 25°; C2-C4-O5-C6 74°; C4-O5-C6-C7 179°, 0.005
- 3: C1-C2-C4-O5 -3°; C2-C4-O5-C6 179°; C4-O5-C6-C7 -180°, 0.023
- 4: C1-C2-C4-O5 -1°; C2-C4-O5-C6 180°; C4-O5-C6-C7 -1°, 0.024

COC(=O)[C@H](NCN)C(=O)O

- 1: C1-O2-C3-O4 6°; O2-C3-C5-N6 -151°; C3-C5-N6-C7 79°; C5-N6-C7-N8 179°; N6-C7-N8-H19 68°; hydrogen bond O11-H···N6 1.92 Å, 0.000
- 2: C1-O2-C3-O4 5°; O2-C3-C5-N6 -151°; C3-C5-N6-C7 82°; C5-N6-C7-N8 75°; N6-C7-N8-H19 -71°; hydrogen bond O11-H···N6 1.91 Å, 0.013
- 3: C1-O2-C3-O4 6°; O2-C3-C5-N6 -150°; C3-C5-N6-C7 80°; C5-N6-C7-N8 -179°; N6-C7-N8-H19 -74°; hydrogen bond O11-H···N6 1.92 Å, 0.028
- 4: C1-O2-C3-O4 4°; O2-C3-C5-N6 -140°; C3-C5-N6-C7 93°; C5-N6-C7-N8 -58°; N6-C7-N8-H19 93°; hydrogen bond O11-H···N6 1.90 Å, 0.033
- 5: C1-O2-C3-O4 3°; O2-C3-C5-N6 -175°; C3-C5-N6-C7 73°; C5-N6-C7-N8 179°; N6-C7-N8-H19 170°, 0.125

C=C/C=C/C=C/CC#N

- 1: C1-C2-C3-C4 -180°; C3-C4-C5-C6 -180°; C5-C6-C7-C8 0°, 0.000
- 2: C1-C2-C3-C4 180°; C3-C4-C5-C6 -180°; C5-C6-C7-C8 -122°, 0.033
- 3: C1-C2-C3-C4 -31°; C3-C4-C5-C6 179°; C5-C6-C7-C8 -2°, 0.135
- 4: C1-C2-C3-C4 180°; C3-C4-C5-C6 -31°; C5-C6-C7-C8 0°, 0.136
- 5: C1-C2-C3-C4 29°; C3-C4-C5-C6 -180°; C5-C6-C7-C8 -123°, 0.167

C=C/C=C/C=C\CC#N

- 1: C1-C2-C3-C4 180°; C3-C4-C5-C6 180°; C5-C6-C7-C8 119°, 0.000
- 2: C1-C2-C3-C4 -180°; C3-C4-C5-C6 41°; C5-C6-C7-C8 -100°, 0.086
- 3: C1-C2-C3-C4 -179°; C3-C4-C5-C6 39°; C5-C6-C7-C8 141°, 0.113
- 4: C1-C2-C3-C4 -31°; C3-C4-C5-C6 179°; C5-C6-C7-C8 121°, 0.131